**Torsional profiles, calculated (gas phase, the rest relaxed at each angle, atoms numbered as in the SMILES, hydrogens last, ±0.4 kJ/mol)**

C[S@@](=O)[N@@]1C[C@@H]1CF:

| C1-S2-N4-C5 angle (degrees) | relative energy (kJ/mol) |
| --- | --- |
| -120 | 15 |
| -60 | 36 |
| 0 | 35 |
| 60 | 27 |
| 120 | 16 |
| 180 | 6 |

O=[N+]([O-])c1ccc([C@@H]2CSCS2)cc1:

| C6-C7-C8-C9 angle (degrees) | relative energy (kJ/mol) |
| --- | --- |
| -120 | 1 |
| -60 | 8 |
| 0 | 7 |
| 60 | 1 |
| 120 | 8 |
| 180 | 6 |

O=C1CC[C@@H](S)N1:

| C4-C5-S6-H13 angle (degrees) | relative energy (kJ/mol) |
| --- | --- |
| -120 | 6 |
| -60 | 8 |
| 0 | 11 |
| 60 | 0 |
| 120 | 15 |
| 180 | 4 |